# Calculated dissociation curves (gas phase, molecules kept rigid in the shapes that they have in contact, zero with the same shapes far apart, from a machine-learned potential, ±0.4 kJ/mol)

## O=CCC(=O)F and fluoromethane (CF), C···F

| distance (Å) | energy (kJ/mol) |
| --- | --- |
| 2.37 | -11.2 |
| 2.57 | -19.6 |
| 2.77 | -21.5 |
| 2.97 | -20.5 |
| 3.17 | -18.3 |
| 3.47 | -14.6 |
| 3.77 | -11.5 |
| 4.27 | -7.7 |
| 4.77 | -5.3 |
| 5.77 | -2.8 |
| 6.77 | -1.7 |
| 8.77 | -0.7 |

## C#CCC(Cl)Cl and furan (c1ccoc1), Cl···C

| distance (Å) | energy (kJ/mol) |
| --- | --- |
| 3.18 | -8.8 |
| 3.38 | -13.8 |
| 3.58 | -15.0 |
| 3.78 | -14.3 |
| 3.98 | -12.7 |
| 4.28 | -10.1 |
| 4.58 | -7.7 |
| 5.08 | -4.7 |
| 5.58 | -2.9 |
| 6.58 | -1.1 |
| 7.58 | -0.5 |
| 9.58 | -0.1 |